Isomers, calculated (isolated molecules, 298.15 K)

C9H11NO3 (±0.01 eV)

| isomer | enthalpy above the lowest of these (eV) |
| --- | --- |
| C=C[C@H](O/C=C\CC#N)C(=O)OC | 0.000 |
| C=C[C@H](O/C=C/CC#N)C(=O)OC | 0.047 |

C4H11NOS2 (±0.008 eV)

| isomer | enthalpy above the lowest of these (eV) |
| --- | --- |
| CS[C@H](N)C[S@@](C)=O | 0.000 |
| CS[C@H](N)C[S@](C)=O | 0.034 |

C11H18Si (±0.01 eV)

| isomer | enthalpy above the lowest of these (eV) |
| --- | --- |
| CC#C[C@H]1C[C@H]1/C=C/[Si](C)(C)C | 0.000 |
| CC#C[C@H]1C[C@@H]1/C=C/[Si](C)(C)C | 0.045 |
| CC#C[C@H]1C[C@@H]1/C=C\[Si](C)(C)C | 0.058 |
| CC#C[C@H]1C[C@H]1/C=C\[Si](C)(C)C | 0.084 |

C4H8BNO2 (±0.016 eV)

| isomer | enthalpy above the lowest of these (eV) |
| --- | --- |
| OB(O)N1C=CCC1 | 0.000 |
| C=C(N)/C=C\B(O)O | 0.990 |
| NCCC#CB(O)O | 1.630 |
| C=COB(O)N1CC1 | 1.818 |
| C#C[C@H](N)CB(O)O | 1.865 |

C6H6N2O (±0.018 eV)

| isomer | enthalpy above the lowest of these (eV) |
| --- | --- |
| c1cc2c(cn1)OCN2 | 0.000 |
| N#CC[C@H]1O[C@@H]1CC#N | 0.941 |
| O/N=C/c1cccnc1 | 0.953 |

C6H8F3N (±0.009 eV)

| isomer | enthalpy above the lowest of these (eV) |
| --- | --- |
| C=C(C)[C@H]1N[C@@H]1C(F)(F)F | 0.000 |
| C=C(C)[C@H]1N[C@H]1C(F)(F)F | 0.102 |

C9H12O (±0.009 eV)

| isomer | enthalpy above the lowest of these (eV) |
| --- | --- |
| C=C(/C=C/C=O)C1CCC1 | 0.000 |
| C=C(/C=C\C=O)C1CCC1 | 0.217 |

C5H8FNO (±0.008 eV)

| isomer | enthalpy above the lowest of these (eV) |
| --- | --- |
| CC(=O)N[C@H]1C[C@H]1F | 0.000 |
| CC(=O)N[C@H]1C[C@@H]1F | 0.003 |